**Tautomeric equilibria, calculated (gas phase, 298.15 K, ±3 kJ/mol)**

tautomer A,tautomer B,ΔH (A to B) (kJ/mol),ΔG (A to B) (kJ/mol),B at equilibrium (%)
COC(=O)c1ccc2cccc(NC(C)=O)c2c1,C=C(O)N=C1C=CC=C2C=CC(C(=O)OC)C=C21,268,269,<1
COC(=O)c1ccc2cccc(NC(C)=O)c2c1,C=C(O)Nc1cccc2ccc(C(=O)OC)cc12,100,103,<1
COC(=O)c1ccc2cccc(NC(C)=O)c2c1,COC(O)=c1ccc2c(c1)C(=NC(C)=O)C=CC=2,229,228,<1
COC(=O)c1ccc2cccc(NC(C)=O)c2c1,COC(=O)C1C=CC2=CC=CC(=NC(C)=O)C2=C1,199,197,<1
COC(=O)c1ccc2cccc(OC(C)=O)c2c1,C=C(O)Oc1cccc2ccc(C(=O)OC)cc12,101,103,<1
COC(=O)c1ccc2cccc(S)c2c1,COC(O)=c1ccc2c(c1)C(=S)C=CC=2,182,183,<1
COC(=O)c1ccc2cccc(S)c2c1,COC(=O)c1ccc2c(c1)C(=S)C=CC2,64,64,<1
COC(=O)c1ccc2cccc(S)c2c1,COC(=O)C1C=CC2=CC=CC(=S)C2=C1,163,163,<1
COC(=O)c1cccc2ccc(C(C)=O)cc12,C=C(O)c1ccc2cccc(C(=O)OC)c2c1,54,56,<1
COC(=O)c1cccc2ccc(C(C)C)cc12,COC(O)=c1cccc2ccc(=C(C)C)cc12,222,216,<1
COC(=O)c1cccc2ccc(C(C)C)cc12,COC(=O)C1C=CC=c2ccc(=C(C)C)cc21,164,158,<1
COC(=O)c1cccc2ccc(C(N)=O)cc12,COC(=O)c1cccc2ccc(C(=N)O)cc12,51,52,<1
COC(=O)c1cccc2ccc(C)cc12,C=c1ccc2cccc(=C(O)OC)c2c1,226,228,<1
COC(=O)c1cccc2ccc(C)cc12,C=c1ccc2c(c1)C(C(=O)OC)C=CC=2,172,172,<1
COC(=O)c1cccc2ccc(C3CC3)cc12,COC(=O)C1C=CC=c2ccc(=C3CC3)cc21,206,202,<1
COC(=O)c1cccc2ccc(C3CC3)cc12,COC(O)=c1cccc2ccc(=C3CC3)cc12,272,267,<1
COC(=O)c1cccc2ccc(N)cc12,COC(=O)C1C=CC=C2C=CC(=N)C=C21,167,165,<1
COC(=O)c1cccc2ccc(N)cc12,COC(O)=c1cccc2c1=CC(=N)C=C2,211,211,<1
COC(=O)c1cccc2ccc(NC(C)=O)cc12,COC(=O)c1cccc2ccc(N=C(C)O)cc12,40,43,<1
COC(=O)c1cccc2ccc(NC(C)=O)cc12,COC(O)=c1cccc2c1=CC(=NC(C)=O)C=C2,227,227,<1
COC(=O)c1cccc2ccc(NC(C)=O)cc12,COC(=O)C1C=CC=C2C=CC(=NC(C)=O)C=C21,186,184,<1
COC(=O)c1cccc2ccc(NC(C)=O)cc12,C=C(O)N=C1C=CC2=CC=CC(C(=O)OC)C2=C1,255,256,<1
COC(=O)c1cccc2ccc(O)cc12,COC(O)=c1cccc2c1=CC(=O)C=C2,173,173,<1
COC(=O)c1cccc2ccc(O)cc12,COC(=O)c1cccc2c1CC(=O)C=C2,41,38,<1
COC(=O)c1cccc2ccc(O)cc12,COC(=O)C1C=CC=C2C=CC(=O)C=C21,138,135,<1
COC(=O)c1cccc2ccc(OC(C)=O)cc12,C=C(O)Oc1ccc2cccc(C(=O)OC)c2c1,103,105,<1